Calculated conformers of C=C/C=N\C(=O)CC (isolated molecules, atoms numbered as in the SMILES, hydrogens last, ±0.4 kJ/mol)

conformer: shape, energy above the lowest (kJ/mol)
1: C1-C2-C3-N4 -177°; C3-N4-C5-O6 -77°; N4-C5-C7-C8 178°, 0.00
2: C1-C2-C3-N4 -177°; C3-N4-C5-O6 -70°; N4-C5-C7-C8 -64°, 2.96
3: C1-C2-C3-N4 178°; C3-N4-C5-O6 67°; N4-C5-C7-C8 -85°, 4.46
4: C1-C2-C3-N4 32°; C3-N4-C5-O6 -95°; N4-C5-C7-C8 -178°, 11.56